## Calculated electron affinities of radicals (gas phase, 298.15 K, from a machine-learned potential, ±0.02 eV)

radical: anion, electron affinity (eV)
SN1CC[N]CC1: SN1CC[N-]CC1, 0.992
[S]N1CCNCC1: [S-]N1CCNCC1, 1.396
CC(=O)N[CH]S(C)(=O)=O: CC(=O)N[CH-]S(C)(=O)=O, 2.089
[CH2]C(=O)NCS(C)(=O)=O: [CH2-]C(=O)NCS(C)(=O)=O, 2.299
NCC([CH]C(=O)O)C[N+](=O)[O-]: NCC([CH-]C(=O)O)C[N+](=O)[O-], 2.475
[CH2]S(=O)(=O)CNC(C)=O: [CH2-]S(=O)(=O)CNC(C)=O, 2.549
CC(=O)[N]CS(C)(=O)=O: CC(=O)[N-]CS(C)(=O)=O, 3.500
NCC(CC([O])=O)C[N+](=O)[O-]: NCC(CC(=O)[O-])C[N+](=O)[O-], 3.980